Bonds broken and formed (calculated, gas phase, 298.15 K, bond dissociation enthalpies in kcal/mol, from a machine-learned potential, ±0.6 kcal/mol):

CC(=O)Oc1cccc(OCC(N)=O)c1 + C (methane) -> CNC(=O)COc1cccc(OC(C)=O)c1 + [H][H] (hydrogen)
Broken: N-H in CC(=O)Oc1cccc(OCC(N)=O)c1 113.8, C-H in C (methane) 104.7
Formed: N-C in CNC(=O)COc1cccc(OC(C)=O)c1 97.5, H-H in [H][H] (hydrogen) 104.1
ΔH = 218.5 - 201.6 = 16.9 kcal/mol